Isomers, computed (isolated molecules, 298.15 K, from a machine-learned potential, ±1.2 kJ/mol)

C13H24N6:

isomer: ΔH relative to the lowest isomer listed (kJ/mol)
NNc1cc(N[C@@H]2CCN[C@H]3CCCC[C@@H]3C2)n[nH]1: 0.0
NNc1cc(N[C@@H]2CCN[C@@H]3CCCC[C@@H]3C2)n[nH]1: 1.3
NNc1cc(N[C@@H]2CCN[C@H]3CCCC[C@H]3C2)n[nH]1: 1.5
NNc1cc(N[C@@H]2CCN[C@@H]3CCCC[C@H]3C2)n[nH]1: 2.7

C7H11N5O4:

NNCOc1ncc(O)c(NO)c1/C=N/O: 0.0
NNCOc1ncc(O)c(NO)c1/C=N\O: 5.3